# Pair of linked rings of single atoms of Mg and O, Mg8O16, computed

Start (Å):
Mg 4.14 -0.06 0.04
O 3.40 1.98 0.03
O 1.97 3.27 -0.04
O 0.06 3.89 -0.01
Mg -2.03 3.58 0.00
Mg -3.41 1.98 0.04
O -3.90 -0.01 -0.07
O -3.38 -2.10 -0.01
Mg -1.97 -3.59 0.02
O -0.03 -3.97 -0.06
O 1.90 -3.33 0.00
Mg 3.36 -1.95 -0.01
O 8.30 -0.02 0.01
Mg 7.55 -0.00 2.05
Mg 6.10 0.04 3.45
O 4.23 -0.01 3.99
O 2.11 -0.06 3.56
O 0.71 0.07 1.91
O 0.30 0.00 0.03
O 0.64 -0.04 -1.94
Mg 2.08 -0.02 -3.57
O 4.10 0.10 -4.03
O 6.17 0.08 -3.35
O 7.64 -0.02 -1.95

Relaxed: Mg7O15 and MgO
Energy released: 1218 kcal/mol, ±2%

Heated to 2200 K, 1.5 ps at each temperature: Mg8O14 and O2 (oxygen)

---

# Table of single atoms of Al and O, Al18O4

Start (Å):
Al (-4.06, -2.65, 0.14); Al (-2.00, -2.75, -0.04); Al (-0.16, -2.67, -0.12); Al (1.75, -2.72, -0.01); Al (3.75, -2.72, -0.05); Al (4.07, -1.08, -0.02); Al (3.96, 0.73, 0.10); Al (4.00, 2.70, 0.05); Al (2.03, 2.70, -0.08); Al (0.17, 2.66, 0.02); Al (-1.69, 2.72, 0.06); Al (-3.56, 2.69, 0.17); Al (-4.01, 1.00, -0.00); Al (-4.05, -0.78, -0.03); O (-3.96, -2.66, -1.98); O (-4.02, -2.68, -4.06); Al (-3.90, 2.66, -1.94); Al (-4.07, 2.70, -3.93); O (3.93, -2.69, -2.07); O (4.01, -2.71, -4.00); Al (4.04, 2.68, -1.96); Al (3.99, 2.75, -4.03)

Relaxed: Al18O4
Energy released: 7647 kJ/mol, ±2%